# Computed geometry (isolated molecules, Å, at the energy minimum)

## C#Cc1ccc(O)nc1, C7H5NO

Rotational constants (GHz): 5.837, 1.019, 0.868

14
C#Cc1ccc(O)nc1
N -0.820 -0.757 1.357
C 0.465 0.723 -0.035
H 0.616 0.162 -2.109
H 0.092 0.948 2.068
C -1.041 -1.514 0.296
C -0.078 0.342 1.188
C 1.925 2.906 -0.241
H -0.775 -1.902 -1.802
H -2.024 -2.642 1.402
O -1.786 -2.621 0.469
C 0.211 -0.101 -1.142
C -0.552 -1.236 -0.983
C 1.254 1.907 -0.147
H 2.514 3.785 -0.321

## C#Cc1ccc(OC(C)=O)cn1, C9H7NO2

Rotational constants (GHz): 3.531, 0.452, 0.423

19
C#Cc1ccc(OC(C)=O)cn1
O -0.037 1.570 -0.842
C 0.149 0.440 -0.061
C -0.801 0.037 0.870
C 0.899 -3.756 3.165
O -1.868 0.659 -1.806
C 1.341 -0.249 -0.169
N -0.620 -1.004 1.676
H -1.230 3.695 -1.751
C 0.716 -2.804 2.448
H 2.452 -1.911 0.634
H 1.045 -4.591 3.804
H 2.086 0.062 -0.886
H -1.994 2.860 -3.128
C 0.535 -1.681 1.573
C -1.106 1.575 -1.699
H -1.737 0.571 0.961
H -0.221 2.996 -3.007
C -1.148 2.867 -2.452
C 1.540 -1.335 0.670

## C#Cc1ccc(S(C)(=O)=O)cn1, C8H7NO2S

Rotational constants (GHz): 2.593, 0.433, 0.405

19
C#Cc1ccc(S(C)(=O)=O)cn1
H 0.900 -0.758 2.936
H -0.495 -0.693 4.051
N 1.416 0.733 -1.106
H 1.570 1.381 0.843
C 0.940 0.867 0.129
C 0.629 0.123 -2.007
H -1.236 -0.829 -2.487
H -2.115 -0.567 -0.138
S -0.863 0.609 2.176
C -0.184 -0.790 3.013
O -0.231 1.781 2.700
H -0.587 -1.699 2.576
C -0.313 0.397 0.514
C -1.130 -0.225 -0.421
C 1.150 -0.018 -3.335
C -0.648 -0.363 -1.711
C 1.557 -0.156 -4.462
O -2.289 0.474 2.179
H 1.928 -0.267 -5.450

## C#Cc1ccc(S)nc1, C7H5NS

Rotational constants (GHz): 5.773, 0.719, 0.640

14
C#Cc1ccc(S)nc1
H -3.865 -2.042 1.437
H 3.660 0.208 -1.394
C 0.551 1.549 -0.193
N 1.480 -0.637 -0.561
C 0.330 -1.159 -0.135
H 0.683 2.620 -0.235
S 3.095 1.394 -1.145
C -0.634 0.993 0.248
C -2.974 -1.568 1.107
C -0.762 -0.399 0.284
C -1.962 -1.031 0.731
H 0.271 -2.239 -0.122
C 1.582 0.691 -0.587
H -1.455 1.620 0.563